Conformers of N#Cc1nonc1OC(F)(F)F, computed (gas phase, atoms numbered as in the SMILES, hydrogens last, ±0.4 kJ/mol):

| conformer | shape | energy above the lowest (kJ/mol) |
| --- | --- | --- |
| 1 | N6-C7-O8-C9 -1°; C7-O8-C9-F10 61° | 0.00 |
| 2 | N6-C7-O8-C9 -179°; C7-O8-C9-F10 180° | 9.50 |